Heats of reaction, calculated (isolated molecules, 298.15 K, ±0.5 to 1 kcal/mol):

reaction: type; reaction enthalpy (kcal/mol); Gibbs energy of reaction (kcal/mol); log10 K
CSCNc1ccccc1 + chlorine (ClCl) → ClCSCNc1ccccc1 + hydrogen chloride (Cl): chlorination of a saturated carbon; -28.2; -27.3; 20.0
CSCNc1ccccc1 + chlorine (ClCl) → CSCNc1cccc(Cl)c1 + hydrogen chloride (Cl): chlorination of the aromatic ring; -29.5; -29.2; 21.4
CSCNc1ccccc1 + chlorine (ClCl) → CSCNc1ccc(Cl)cc1 + hydrogen chloride (Cl): chlorination of the aromatic ring; -29.3; -28.8; 21.1
CSCNc1ccccc1 + hydrogen peroxide (OO) → CS(=O)CNc1ccccc1 + water (O): oxidation of the sulfur atom with hydrogen peroxide; -52.8; -51.0; 37.4
CSCNc1ccccc1 + nitric acid (O[N+](=O)[O-]) → CSCNc1cccc([N+](=O)[O-])c1 + water (O): nitration of the aromatic ring with nitric acid; -31.4; -29.8; 21.8
CSCNc1ccccc1 + nitric acid (O[N+](=O)[O-]) → CSCNc1ccccc1[N+](=O)[O-] + water (O): nitration of the aromatic ring with nitric acid; -33.0; -31.1; 22.8
CSCNc1ccccc1 + chlorine (ClCl) → CSC(Cl)Nc1ccccc1 + hydrogen chloride (Cl): chlorination of a saturated carbon; -31.1; -30.6; 22.4
NCCSCN + chlorine (ClCl) → NCSCC(N)Cl + hydrogen chloride (Cl): chlorination of a saturated carbon; -35.4; -34.2; 25.0
NCCSCN + hydrogen peroxide (OO) → NCCS(=O)CN + water (O): oxidation of the sulfur atom with hydrogen peroxide; -53.5; -51.8; 38.0
NCCSCN + methane (C) → CCSCN + methylamine (CN): exchange of groups with methane; 4.9; 2.6; -1.9
NCCSCN + methane (C) → ethylamine (CCN) + CSCN: exchange of groups with methane; 3.4; 1.0; -0.7
NCCSCN + chlorine (ClCl) → NCSC(Cl)CN + hydrogen chloride (Cl): chlorination of a saturated carbon; -30.6; -29.3; 21.5
C#CCC(=O)c1cccc(C(=O)OC)c1 + chlorine (ClCl) → C#CCC(=O)c1cc(C(=O)OC)ccc1Cl + hydrogen chloride (Cl): chlorination of the aromatic ring; -25.3; -24.7; 18.1
C#CCC(=O)c1cccc(C(=O)OC)c1 + hydrogen ([H][H]) → C=CCC(=O)c1cccc(C(=O)OC)c1: hydrogenation of the C#C bond to C=C; -41.3; -32.4; 23.7
C#CCC(=O)c1cccc(C(=O)OC)c1 + nitric acid (O[N+](=O)[O-]) → C#CCC(=O)c1ccc([N+](=O)[O-])c(C(=O)OC)c1 + water (O): nitration of the aromatic ring with nitric acid; -22.0; -20.5; 15.0
C#CCC(=O)c1cccc(C(=O)OC)c1 + chlorine (ClCl) → C#CCC(=O)c1cccc(C(=O)OCCl)c1 + hydrogen chloride (Cl): chlorination of a saturated carbon; -27.9; -27.0; 19.8
C#CCC(=O)c1cccc(C(=O)OC)c1 + nitric acid (O[N+](=O)[O-]) → C#CCC(=O)c1cc(C(=O)OC)ccc1[N+](=O)[O-] + water (O): nitration of the aromatic ring with nitric acid; -24.7; -23.0; 16.8
C#CCC(=O)c1cccc(C(=O)OC)c1 + water (O) → C#CCC(=O)c1cccc(C(=O)O)c1 + methanol (CO): hydrolysis of the C(=O)-O bond; 5.1; 3.8; -2.8
C#CCC(=O)c1cccc(C(=O)OC)c1 + methane (C) → C#CCC=O + COC(=O)c1cccc(C)c1: exchange of groups with methane; 9.8; 6.1; -4.5
C#CCC(=O)c1cccc(C(=O)OC)c1 + hydrogen cyanide (C#N) → C#CCC(O)(C#N)c1cccc(C(=O)OC)c1: addition of hydrogen cyanide to the carbonyl group; -9.3; 2.0; -1.5
CCc1ccnc(-c2ccccc2)c1 + nitric acid (O[N+](=O)[O-]) → CCc1cc(-c2ccccc2)ncc1[N+](=O)[O-] + water (O): nitration of the aromatic ring with nitric acid; -27.2; -25.3; 18.6
CCc1ccnc(-c2ccccc2)c1 + chlorine (ClCl) → CCc1cc(Cl)nc(-c2ccccc2)c1 + hydrogen chloride (Cl): chlorination of the aromatic ring; -31.3; -30.8; 22.6
CCc1ccnc(-c2ccccc2)c1 + methane (C) → ethane (CC) + Cc1ccnc(-c2ccccc2)c1: exchange of groups with methane; 2.6; 1.2; -0.9
CCc1ccnc(-c2ccccc2)c1 + chlorine (ClCl) → CC(Cl)c1ccnc(-c2ccccc2)c1 + hydrogen chloride (Cl): chlorination of a saturated carbon; -29.4; -28.5; 20.9
CCc1ccnc(-c2ccccc2)c1 + nitric acid (O[N+](=O)[O-]) → CCc1ccnc(-c2ccccc2[N+](=O)[O-])c1 + water (O): nitration of the aromatic ring with nitric acid; -26.0; -24.4; 17.9
CCc1ccnc(-c2ccccc2)c1 + chlorine (ClCl) → CCc1ccnc(-c2ccccc2)c1Cl + hydrogen chloride (Cl): chlorination of the aromatic ring; -26.3; -25.3; 18.6
CCc1ccnc(-c2ccccc2)c1 + chlorine (ClCl) → ClCCc1ccnc(-c2ccccc2)c1 + hydrogen chloride (Cl): chlorination of a saturated carbon; -28.3; -27.7; 20.3
CC(=O)CC(C)CCl + hydrogen cyanide (C#N) → CC(CCl)CC(C)(O)C#N: addition of hydrogen cyanide to the carbonyl group; -8.1; 3.7; -2.7
CC(=O)CC(C)CCl + water (O) → CC(=O)CC(C)CO + hydrogen chloride (Cl): exchange of chlorine for hydroxyl; 6.0; 6.7; -4.9
CC(=O)CC(C)CCl + chlorine (ClCl) → CC(=O)CC(C)(Cl)CCl + hydrogen chloride (Cl): chlorination of a saturated carbon; -30.3; -29.3; 21.4
CC(=O)CC(C)CCl + hydrogen ([H][H]) → CC(O)CC(C)CCl: hydrogenation of the C=O bond; -13.1; -3.8; 2.8
CC(=O)CC(C)CCl + methane (C) → ethane (CC) + CC(CCl)CC=O: exchange of groups with methane; 10.3; 9.8; -7.2
CC(=O)CC(C)CCl → C=C(C)CC(C)=O + hydrogen chloride (Cl): loss of hydrogen chloride; 14.5; 3.5; -2.5
CC(=O)CC(C)CCl + methylamine (CN) → CN=C(C)CC(C)CCl + water (O): imine formation with methylamine; 1.1; 2.1; -1.5
CC(=O)CC(C)CCl + chlorine (ClCl) → CC(=O)C(Cl)C(C)CCl + hydrogen chloride (Cl): chlorination of a saturated carbon; -27.0; -26.3; 19.3
CS(=O)(=O)C1CC(C(F)(F)F)OC1=O + chlorine (ClCl) → CS(=O)(=O)C1C(=O)OC(C(F)(F)F)C1Cl + hydrogen chloride (Cl): chlorination of a saturated carbon; -22.0; -21.4; 15.7
CS(=O)(=O)C1CC(C(F)(F)F)OC1=O + methane (C) → CC1CC(S(C)(=O)=O)C(=O)O1 + fluoroform (FC(F)F): exchange of groups with methane; 2.0; 0.3; -0.2
CS(=O)(=O)C1CC(C(F)(F)F)OC1=O + chlorine (ClCl) → CS(=O)(=O)C1CC(Cl)(C(F)(F)F)OC1=O + hydrogen chloride (Cl): chlorination of a saturated carbon; -25.5; -24.6; 18.0
CSc1nc2ccc(C)cc2[nH]1 + hydrogen peroxide (OO) → Cc1ccc2nc(S(C)=O)[nH]c2c1 + water (O): oxidation of the sulfur atom with hydrogen peroxide; -48.9; -47.1; 34.6
CSc1nc2ccc(C)cc2[nH]1 + nitric acid (O[N+](=O)[O-]) → CSc1nc2c([N+](=O)[O-])cc(C)cc2[nH]1 + water (O): nitration of the aromatic ring with nitric acid; -27.0; -25.6; 18.7
CSc1nc2ccc(C)cc2[nH]1 + chlorine (ClCl) → CSc1nc2ccc(CCl)cc2[nH]1 + hydrogen chloride (Cl): chlorination of a saturated carbon; -27.7; -26.6; 19.5
CSc1nc2ccc(C)cc2[nH]1 + nitric acid (O[N+](=O)[O-]) → CSc1nc2cc([N+](=O)[O-])c(C)cc2[nH]1 + water (O): nitration of the aromatic ring with nitric acid; -29.2; -26.9; 19.7
CSc1nc2ccc(C)cc2[nH]1 + chlorine (ClCl) → CSc1nc2cc(Cl)c(C)cc2[nH]1 + hydrogen chloride (Cl): chlorination of the aromatic ring; -29.8; -28.6; 21.0
CSc1nc2ccc(C)cc2[nH]1 + chlorine (ClCl) → CSc1nc2c(Cl)cc(C)cc2[nH]1 + hydrogen chloride (Cl): chlorination of the aromatic ring; -28.7; -28.2; 20.7
CSc1nc2ccc(C)cc2[nH]1 + chlorine (ClCl) → Cc1ccc2nc(SCCl)[nH]c2c1 + hydrogen chloride (Cl): chlorination of a saturated carbon; -25.3; -24.3; 17.8
C#CCNS(=O)(=O)CBr + chlorine (ClCl) → C#CCNS(=O)(=O)C(Cl)Br + hydrogen chloride (Cl): chlorination of a saturated carbon; -21.5; -20.9; 15.3
C#CCNS(=O)(=O)CBr + hydrogen ([H][H]) → C=CCNS(=O)(=O)CBr: hydrogenation of the C#C bond to C=C; -42.0; -33.5; 24.5
C#CCNS(=O)(=O)CBr + methane (C) → propyne (C#CC) + CNS(=O)(=O)CBr: exchange of groups with methane; 1.2; -0.6; 0.4
C#CCNS(=O)(=O)CBr + chlorine (ClCl) → C#CC(Cl)NS(=O)(=O)CBr + hydrogen chloride (Cl): chlorination of a saturated carbon; -24.8; -24.4; 17.9
C#CCNS(=O)(=O)CBr + hydrogen chloride (Cl) → C#CCNS(=O)(=O)CCl + hydrogen bromide (Br): exchange of bromine for chlorine; 2.5; 2.3; -1.7
C#CCNS(=O)(=O)CBr + ammonia (N) → C#CCNS(=O)(=O)CN + hydrogen bromide (Br): exchange of bromine for amino; 0.0; 0.1; -0.1
C#CCNS(=O)(=O)CBr + methane (C) → acetylene (C#C) + CCNS(=O)(=O)CBr: exchange of groups with methane; 4.2; 3.8; -2.8
CN=CC(C)(C)C + chlorine (ClCl) → CN=CC(C)(C)CCl + hydrogen chloride (Cl): chlorination of a saturated carbon; -28.8; -28.3; 20.7
CN=CC(C)(C)C + hydrogen ([H][H]) → CNCC(C)(C)C: hydrogenation of the C=N bond; -19.2; -10.2; 7.5
CN=CC(C)(C)C + methane (C) → ethane (CC) + CN=CC(C)C: exchange of groups with methane; 5.3; 4.1; -3.0
CN=CC(C)(C)C + chlorine (ClCl) → CC(C)(C)C=NCCl + hydrogen chloride (Cl): chlorination of a saturated carbon; -28.2; -27.7; 20.3
CN=CC(C)(C)C + methane (C) → C=NC + neopentane (CC(C)(C)C): exchange of groups with methane; 7.5; 7.4; -5.5
COc1ccc(CN(C=O)C[Si](C)(C)C)cc1 + chlorine (ClCl) → COc1ccc(CN(C=O)C[Si](C)(C)C)cc1Cl + hydrogen chloride (Cl): chlorination of the aromatic ring; -27.0; -26.5; 19.4
COc1ccc(CN(C=O)C[Si](C)(C)C)cc1 + hydrogen peroxide (OO) → COc1ccc(CN(C[Si](C)(C)C)C(=O)O)cc1 + water (O): oxidation of the C(=O)-H group with hydrogen peroxide; -81.1; -79.9; 58.6
COc1ccc(CN(C=O)C[Si](C)(C)C)cc1 + chlorine (ClCl) → COc1ccc(CN(C=O)C[Si](C)(C)C)c(Cl)c1 + hydrogen chloride (Cl): chlorination of the aromatic ring; -28.8; -28.2; 20.7
COc1ccc(CN(C=O)C[Si](C)(C)C)cc1 + methane (C) → CN(C=O)C[Si](C)(C)C + COc1ccc(C)cc1: exchange of groups with methane; 5.6; 1.3; -0.9
COc1ccc(CN(C=O)C[Si](C)(C)C)cc1 + water (O) → COc1ccc(CNC[Si](C)(C)C)cc1 + formic acid (O=CO): hydrolysis of the C(=O)-N bond; 10.3; 8.1; -6.0
COc1ccc(CN(C=O)C[Si](C)(C)C)cc1 + chlorine (ClCl) → COc1ccc(C(Cl)N(C=O)C[Si](C)(C)C)cc1 + hydrogen chloride (Cl): chlorination of a saturated carbon; -30.3; -29.4; 21.6
COc1ccc(CN(C=O)C[Si](C)(C)C)cc1 + nitric acid (O[N+](=O)[O-]) → COc1ccc(CN(C=O)C[Si](C)(C)C)cc1[N+](=O)[O-] + water (O): nitration of the aromatic ring with nitric acid; -24.3; -22.7; 16.7
COc1ccc(CN(C=O)C[Si](C)(C)C)cc1 + chlorine (ClCl) → COc1ccc(CN(C=O)C[Si](C)(C)CCl)cc1 + hydrogen chloride (Cl): chlorination of a saturated carbon; -26.6; -25.9; 19.0
N#CCC(=O)OCCl + chlorine (ClCl) → N#CC(Cl)C(=O)OCCl + hydrogen chloride (Cl): chlorination of a saturated carbon; -19.0; -18.4; 13.5
N#CCC(=O)OCCl + methane (C) → acetonitrile (CC#N) + CC(=O)OCCl: exchange of groups with methane; -2.8; -4.8; 3.5
N#CCC(=O)OCCl + chlorine (ClCl) → N#CCC(=O)OC(Cl)Cl + hydrogen chloride (Cl): chlorination of a saturated carbon; -24.6; -24.1; 17.7
N#CCC(=O)OCCl + water (O) → N#CCC(=O)O + OCCl: hydrolysis of the C(=O)-O bond; 0.3; -1.2; 0.8
N#CCC(=O)OCCl + water (O) → NC(=O)CC(=O)OCCl: addition of water to the C≡N bond; -22.2; -10.6; 7.8
N#CCC(=O)OCCl + water (O) → N#CCC(=O)OCO + hydrogen chloride (Cl): exchange of chlorine for hydroxyl; -3.1; -2.1; 1.6
N#CCC(=O)OCCl + methane (C) → hydrogen cyanide (C#N) + CCC(=O)OCCl: exchange of groups with methane; 4.4; 3.7; -2.7
NCOC(=O)CO + chlorine (ClCl) → NC(Cl)OC(=O)CO + hydrogen chloride (Cl): chlorination of a saturated carbon; -28.6; -28.0; 20.6
NCOC(=O)CO + water (O) → NCO + O=C(O)CO: hydrolysis of the C(=O)-O bond; 4.3; 3.2; -2.3
NCOC(=O)CO + methane (C) → CC(=O)OCN + methanol (CO): exchange of groups with methane; 5.6; 3.0; -2.2
NCOC(=O)CO + chlorine (ClCl) → NCOC(=O)C(O)Cl + hydrogen chloride (Cl): chlorination of a saturated carbon; -30.3; -29.4; 21.6
NCOC(=O)CO → NCOC(=O)C=O + hydrogen ([H][H]): loss of hydrogen from the alcohol; 25.7; 16.8; -12.3
NCOC(=O)CO + methane (C) → ethanol (CCO) + NCOC=O: exchange of groups with methane; 9.6; 7.6; -5.6